Enthalpies of homolysis of CC(=O)OC(C)[SiH3], calculated (gas phase, 298.15 K, machine-learned potential, ±1.8 kJ/mol)

| bond | radicals formed | enthalpy of homolysis (kJ/mol) |
| --- | --- | --- |
| C-H | [CH2]C([SiH3])OC(C)=O + [H] | 421.4 |
| C-H | [CH2]C(=O)OC(C)[SiH3] + [H] | 412.1 |
| C-C | [CH3] + CC([SiH3])O[C]=O | 394.8 |
| Si-H | CC(=O)OC(C)[SiH2] + [H] | 388.0 |
| C-O | C[C]=O + CC([O])[SiH3] | 384.7 |
| C-H | C[C]([SiH3])OC(C)=O + [H] | 377.2 |
| C-O | CC([O])=O + C[CH][SiH3] | 347.9 |
| C-C | CC(=O)O[CH][SiH3] + [CH3] | 345.9 |
| C-Si | C[CH]OC(C)=O + [SiH3] | 333.1 |